**Calculated conformers (isolated molecules, atoms numbered as in the SMILES, hydrogens last, from a machine-learned potential, ±0.1 kcal/mol)**

**C=CC[C@@H](O)/C=C\C(=O)B(O)O**

conformer: shape, energy above the lowest (kcal/mol)
1: C1-C2-C3-C4 104°; C2-C3-C4-O5 -61°; C3-C4-O5-H19 41°; C3-C4-C6-C7 86°; C6-C7-C8-O9 -14°; hydrogen bond O11-H···O9 2.25 Å, 0.00
2: C1-C2-C3-C4 101°; C2-C3-C4-O5 60°; C3-C4-O5-H19 -68°; C3-C4-C6-C7 85°; C6-C7-C8-O9 -14°; hydrogen bond O12-H···O9 2.25 Å, 0.60
3: C1-C2-C3-C4 118°; C2-C3-C4-O5 173°; C3-C4-O5-H19 -174°; C3-C4-C6-C7 101°; C6-C7-C8-O9 -8°; hydrogen bond O11-H···O9 2.25 Å, 0.97

**C=C[C@@]1(C)CCc2ccncc2CC[C@H]1Sc1nccnn1**

1: C1-C2-C3-C4 -1°; C14-C15-S16-C17 -72°; C15-S16-C17-N18 179°, 0.00
2: C1-C2-C3-C4 -129°; C14-C15-S16-C17 -74°; C15-S16-C17-N18 179°, 1.03
3: C1-C2-C3-C4 -128°; C14-C15-S16-C17 -74°; C15-S16-C17-N18 -2°, 2.07

**C=C[C@@H]1C[C@@H](F)[C@H](OC)[C@@H]1CSc1nc(N)c(OCP(C)C)[nH]1**

1: C1-C2-C3-C4 -123°; C5-C7-O8-C9 90°; C7-C10-C11-S12 61°; C10-C11-S12-C13 50°; C11-S12-C13-N14 64°, 0.00
2: C1-C2-C3-C4 -123°; C5-C7-O8-C9 76°; C7-C10-C11-S12 68°; C10-C11-S12-C13 -87°; C11-S12-C13-N14 106°, 0.60
3: C1-C2-C3-C4 -123°; C5-C7-O8-C9 87°; C7-C10-C11-S12 61°; C10-C11-S12-C13 67°; C11-S12-C13-N14 36°, 1.23
4: C1-C2-C3-C4 -122°; C5-C7-O8-C9 75°; C7-C10-C11-S12 83°; C10-C11-S12-C13 -65°; C11-S12-C13-N14 98°, 2.57
5: C1-C2-C3-C4 1°; C5-C7-O8-C9 90°; C7-C10-C11-S12 58°; C10-C11-S12-C13 79°; C11-S12-C13-N14 2°, 3.99

**C=Cc1cc(NO)c([C@@H](C#N)c2ncon2)nc1Br**

1: C1-C2-C3-C4 -26°; C4-C5-N6-O7 15°; C5-N6-O7-H25 -123°; C5-C8-C9-C10 -52°; C8-C9-C12-N13 -65°; hydrogen bond N6-H···N13 2.07 Å, 0.00
2: C1-C2-C3-C4 27°; C4-C5-N6-O7 -6°; C5-N6-O7-H25 121°; C5-C8-C9-C10 150°; C8-C9-C12-N13 63°; hydrogen bond N6-H···N13 2.16 Å, 1.03
3: C1-C2-C3-C4 -27°; C4-C5-N6-O7 14°; C5-N6-O7-H25 -123°; C5-C8-C9-C10 -54°; C8-C9-C12-N13 107°; hydrogen bond N6-H···N16 2.08 Å, 1.50
4: C1-C2-C3-C4 26°; C4-C5-N6-O7 12°; C5-N6-O7-H25 -123°; C5-C8-C9-C10 -53°; C8-C9-C12-N13 106°; hydrogen bond N6-H···N16 2.08 Å, 1.54
5: C1-C2-C3-C4 -26°; C4-C5-N6-O7 -10°; C5-N6-O7-H25 123°; C5-C8-C9-C10 156°; C8-C9-C12-N13 -84°; hydrogen bond N6-H···N16 2.19 Å, 1.75